Geometry of C#C[C@H]1CC[C@@H](OC[C@H]2CCCC[C@H]2[N+](=O)[O-])N1, C13H20N2O3 (computed, isolated molecules, Å, at the energy minimum)

38
C#C[C@H]1CC[C@@H](OC[C@H]2CCCC[C@H]2[N+](=O)[O-])N1 C13H20N2O3
C -0.91 -1.64 0.25
O -0.52 -0.79 4.48
C 1.30 -2.79 0.54
H 2.13 -1.08 1.58
C 0.40 -2.03 -0.43
C -0.14 0.57 1.21
C 1.56 -1.98 1.81
C 0.96 -0.09 -3.91
H -0.20 3.08 0.50
H 0.00 1.15 2.13
H 0.19 -2.64 -1.31
O -1.07 1.23 0.37
C 0.08 2.03 -2.54
H -1.47 3.96 -1.37
H -1.83 1.07 -2.26
H -1.54 -1.07 -0.43
H 1.30 -0.93 -4.46
H -1.64 -0.68 2.03
H 0.42 2.93 -3.06
C -1.65 2.91 -1.16
N 0.55 2.04 -1.15
H 0.91 -1.13 -0.79
C -1.45 2.07 -2.42
C -0.69 -0.81 1.52
H 2.25 -3.04 0.07
O 1.49 -0.25 3.90
C 0.24 -1.61 2.45
H 0.83 0.51 0.70
H -1.46 -2.55 0.52
H 0.82 -3.74 0.80
C 0.57 0.87 -3.29
N 0.43 -0.82 3.72
H 2.15 -2.56 2.52
C -0.54 2.38 -0.26
H 1.36 2.62 -1.02
H -2.63 2.80 -0.71
H -1.91 2.49 -3.31
H -0.30 -2.50 2.77

Rotational constants (GHz): 0.689, 0.265, 0.219